# Bonds broken and formed, computed (gas phase, 298.15 K, bond dissociation enthalpies in kcal/mol, ±0.5 kcal/mol)

CSCOC(=O)CC(N)=O + N (ammonia) -> CN (methylamine) + NC(=O)CC(=O)OCS; broken C-S in CSCOC(=O)CC(N)=O 73.9, N-H in N (ammonia) 107.2; formed C-N in CN (methylamine) 84.2, S-H in NC(=O)CC(=O)OCS 87.8; ΔH 181.1 - 172.0 = 9.1 kcal/mol